Computed positions (Å), relaxed molecules. Atoms in the order of the SMILES, hydrogens last

25
C7H15O2P
C 1.736 -2.092 4.038
O 1.405 -1.651 2.744
C 0.839 -0.365 2.767
C 0.441 0.021 1.370
O -0.713 -0.722 1.014
C -1.193 -0.515 -0.227
C -0.722 0.313 -1.171
P -1.570 0.403 -2.760
C -1.736 2.228 -2.915
C -0.141 0.171 -3.895
H 2.179 -3.078 3.942
H 2.457 -1.418 4.513
H 0.847 -2.156 4.672
H 1.565 0.366 3.145
H -0.041 -0.341 3.419
H 1.255 -0.200 0.676
H 0.217 1.091 1.326
H -2.067 -1.129 -0.405
H 0.156 0.926 -0.993
H -2.472 2.588 -2.198
H -2.085 2.478 -3.917
H -0.787 2.738 -2.736
H 0.191 -0.865 -3.852
H 0.694 0.825 -3.637
H -0.456 0.387 -4.916

Bonds of each atom but hydrogen, with their lengths:
C1: O2 1.407, H11 1.085, H12 1.095, H13 1.094
O2: C1 1.407, C3 1.405
C3: O2 1.405, C4 1.503, H14 1.097, H15 1.095
C4: C3 1.503, O5 1.418, H16 1.092, H17 1.094
O5: C4 1.418, C6 1.347
C6: O5 1.347, C7 1.341, H18 1.083
C7: C6 1.341, P8 1.803, H19 1.086
P8: C7 1.803, C9 1.839, C10 1.840
C9: P8 1.839, H20 1.089, H21 1.090, H22 1.092
C10: P8 1.840, H23 1.089, H24 1.092, H25 1.090

Double bond: C6=C7

SMILES: COCCO/C=C/P(C)C

12
C3H5N3O
O -2.124 -0.551 -0.585
C -1.312 0.578 -0.457
N -0.010 0.261 0.086
C 1.085 -0.233 -0.530
C 1.966 -0.469 0.491
N 1.373 -0.124 1.667
N 0.174 0.312 1.418
H -2.336 -0.869 0.296
H -1.741 1.329 0.205
H -1.179 0.985 -1.454
H 1.137 -0.369 -1.594
H 2.970 -0.850 0.457

Bonds of each atom but hydrogen, with their lengths:
O1: C2 1.397, H8 0.960
C2: O1 1.397, N3 1.446, H9 1.089, H10 1.085
N3: C2 1.446, C4 1.350, N7 1.346
C4: N3 1.350, C5 1.369, H11 1.074
C5: C4 1.369, N6 1.361, H12 1.074
N6: C5 1.361, N7 1.300
N7: N3 1.346, N6 1.300

Aromatic bonds: N3:C4, N3:N7, C4:C5, C5:N6, N6:N7

SMILES: OCn1ccnn1